# Calculated deprotonation enthalpy by substituent (gas phase, 298.15 K, ±0.5 kcal/mol)

substituent: molecule, product, deprotonation enthalpy (kcal/mol)
- ethyl: CCCC(=O)OC(=O)CN, CC[CH-]C(=O)OC(=O)CN, 351.3
- methoxy: COCC(=O)OC(=O)CN, CO[CH-]C(=O)OC(=O)CN, 352.4
- methoxycarbonyl: COC(=O)CC(=O)OC(=O)CN, COC(=O)[CH-]C(=O)OC(=O)CN, 330.8
- dimethylphosphino: CP(C)CC(=O)OC(=O)CN, CP(C)[CH-]C(=O)OC(=O)CN, 342.2
- H: CC(=O)OC(=O)CN, [CH2-]C(=O)OC(=O)CN, 351.6
- tert-butyl: CC(C)(C)CC(=O)OC(=O)CN, CC(C)(C)[CH-]C(=O)OC(=O)CN, 349.3